Conformers, computed (gas phase, atoms numbered as in the SMILES, hydrogens last, ±0.1 kcal/mol)

O=C(O)c1ccc2ccc(Cl)cc2n1

conformer,shape,relative energy (kcal/mol)
1,O1-C2-O3-H15 -180°; O1-C2-C4-C5 0°; hydrogen bond O3-H···N14 1.98 Å,0.00
2,O1-C2-O3-H15 0°; O1-C2-C4-C5 0°,3.54
3,O1-C2-O3-H15 0°; O1-C2-C4-C5 -179°,5.10

COC(=O)C[C@H](c1cccnc1)c1csc(/N=C/[C@H]2CN2)n1

conformer,shape,relative energy (kcal/mol)
1,C1-O2-C3-O4 1°; O2-C3-C5-C6 -156°; C3-C5-C6-C7 -167°; C5-C6-C7-C8 -60°; C5-C6-C13-C14 -121°; hydrogen bond N21-H···N17 2.30 Å,0.00
2,C1-O2-C3-O4 -1°; O2-C3-C5-C6 150°; C3-C5-C6-C7 -66°; C5-C6-C7-C8 -68°; C5-C6-C13-C14 -129°,0.15
3,C1-O2-C3-O4 -1°; O2-C3-C5-C6 143°; C3-C5-C6-C7 -64°; C5-C6-C7-C8 105°; C5-C6-C13-C14 -133°,0.27
4,C1-O2-C3-O4 -3°; O2-C3-C5-C6 -51°; C3-C5-C6-C7 -54°; C5-C6-C7-C8 -64°; C5-C6-C13-C14 -130°; hydrogen bond N21-H···N17 2.29 Å,0.49
5,C1-O2-C3-O4 -2°; O2-C3-C5-C6 -51°; C3-C5-C6-C7 -54°; C5-C6-C7-C8 -62°; C5-C6-C13-C14 -125°; hydrogen bond N21-H···N17 2.30 Å,0.55

COC(=O)C[C@H](c1cccnc1)c1csc(/N=C\[C@H]2CN2)n1

conformer,shape,relative energy (kcal/mol)
1,C1-O2-C3-O4 1°; O2-C3-C5-C6 -156°; C3-C5-C6-C7 -168°; C5-C6-C7-C8 -59°; C5-C6-C13-C14 -117°,0.00
2,C1-O2-C3-O4 0°; O2-C3-C5-C6 -157°; C3-C5-C6-C7 -167°; C5-C6-C7-C8 -49°; C5-C6-C13-C14 -110°,0.24
3,C1-O2-C3-O4 1°; O2-C3-C5-C6 45°; C3-C5-C6-C7 -177°; C5-C6-C7-C8 130°; C5-C6-C13-C14 -115°,0.31
4,C1-O2-C3-O4 1°; O2-C3-C5-C6 -157°; C3-C5-C6-C7 -166°; C5-C6-C7-C8 -41°; C5-C6-C13-C14 -102°,1.32

COC(=O)C[C@H](c1cccnc1)c1csc(/N=C\[C@@H]2CN2)n1

conformer,shape,relative energy (kcal/mol)
1,C1-O2-C3-O4 1°; O2-C3-C5-C6 49°; C3-C5-C6-C7 178°; C5-C6-C7-C8 -70°; C5-C6-C13-C14 -139°,0.00
2,C1-O2-C3-O4 0°; O2-C3-C5-C6 -154°; C3-C5-C6-C7 -168°; C5-C6-C7-C8 -51°; C5-C6-C13-C14 -111°,0.58
3,C1-O2-C3-O4 -1°; O2-C3-C5-C6 151°; C3-C5-C6-C7 -62°; C5-C6-C7-C8 -28°; C5-C6-C13-C14 9°,1.42
4,C1-O2-C3-O4 -1°; O2-C3-C5-C6 155°; C3-C5-C6-C7 -64°; C5-C6-C7-C8 118°; C5-C6-C13-C14 -127°,2.39
5,C1-O2-C3-O4 1°; O2-C3-C5-C6 -162°; C3-C5-C6-C7 -166°; C5-C6-C7-C8 -39°; C5-C6-C13-C14 -118°; hydrogen bond N21-H···N22 2.03 Å,2.54